## Calculated reaction energies (isolated molecules, 298.15 K, machine-learned potential, ±0.8 kcal/mol)

{"reaction": "CSc1nc(C(=O)O)c(S)c(C(C)C)c1Br + OO = CC(C)c1c(S)c(C(=O)O)nc(S(C)=O)c1Br + O", "reaction_enthalpy_kcal_per_mol": -44.8, "delta_g_kcal_per_mol": -43.5}
{"reaction": "CC(=O)OCC=CC(=O)CBr + Br = CC(=O)OCC(Br)CC(=O)CBr", "reaction_enthalpy_kcal_per_mol": -17.1, "delta_g_kcal_per_mol": -4.8}
{"reaction": "CC(=O)c1nc2ccc(CO)cc2[nH]1 = CC(=O)c1nc2ccc(C=O)cc2[nH]1 + [H][H]", "reaction_enthalpy_kcal_per_mol": 13.4, "delta_g_kcal_per_mol": 5.2}
{"reaction": "CC(=O)NCOc1ccccc1 + ClCl = CC(=O)NCOc1cccc(Cl)c1 + Cl", "reaction_enthalpy_kcal_per_mol": -29.5, "delta_g_kcal_per_mol": -28.9}
{"reaction": "C#CCCN(C)[N+](=O)[O-] + ClCl = C#CC(Cl)CN(C)[N+](=O)[O-] + Cl", "reaction_enthalpy_kcal_per_mol": -26.1, "delta_g_kcal_per_mol": -25.6}
{"reaction": "CC(C)C1CCN(c2ccccc2)C(=O)C1 + O[N+](=O)[O-] = CC(C)C1CCN(c2ccc([N+](=O)[O-])cc2)C(=O)C1 + O", "reaction_enthalpy_kcal_per_mol": -31.3, "delta_g_kcal_per_mol": -29.6}